**Computed effects of one substituent (isolated molecules, 298.15 K, from a machine-learned potential, ±0.6 kcal/mol)**

Bond dissociation enthalpy:

substituent,molecule,product,bond dissociation enthalpy (kcal/mol)
carbamoyl,NC(=O)CCCCCCc1ccccc1,NC(=O)CCC[CH]CCc1ccccc1 + [H],96.2
acetoxy,CC(=O)OCCCCCCc1ccccc1,CC(=O)OCCC[CH]CCc1ccccc1 + [H],97.0
acetyl,CC(=O)CCCCCCc1ccccc1,CC(=O)CCC[CH]CCc1ccccc1 + [H],97.5
acetamido,CC(=O)NCCCCCCc1ccccc1,CC(=O)NCCC[CH]CCc1ccccc1 + [H],97.7
nitro,O=[N+]([O-])CCCCCCc1ccccc1,O=[N+]([O-])CCC[CH]CCc1ccccc1 + [H],97.8
methylsulfonyl,CS(=O)(=O)CCCCCCc1ccccc1,CS(=O)(=O)CCC[CH]CCc1ccccc1 + [H],98.0
hydroxymethyl,OCCCCCCCc1ccccc1,OCCCC[CH]CCc1ccccc1 + [H],99.0
methyl,CCCCCCCc1ccccc1,CCCC[CH]CCc1ccccc1 + [H],99.0

substituent,molecule,product,bond dissociation enthalpy (kcal/mol)
tert-butyl,CC(C)(C)CC(CN)c1ccc([N+](=O)[O-])cc1,CC(C)(C)C[CH]c1ccc([N+](=O)[O-])cc1 + [CH2]N,67.4
aminomethyl,NCCC(CN)c1ccc([N+](=O)[O-])cc1,NCC[CH]c1ccc([N+](=O)[O-])cc1 + [CH2]N,68.6
H,CC(CN)c1ccc([N+](=O)[O-])cc1,C[CH]c1ccc([N+](=O)[O-])cc1 + [CH2]N,69.1
amino,NCC(CN)c1ccc([N+](=O)[O-])cc1,[CH2]N + NC[CH]c1ccc([N+](=O)[O-])cc1,70.2
formyl,NCC(CC=O)c1ccc([N+](=O)[O-])cc1,[CH2]N + O=CC[CH]c1ccc([N+](=O)[O-])cc1,70.2
ethynyl,C#CCC(CN)c1ccc([N+](=O)[O-])cc1,C#CC[CH]c1ccc([N+](=O)[O-])cc1 + [CH2]N,71.1
cyano,N#CCC(CN)c1ccc([N+](=O)[O-])cc1,N#CC[CH]c1ccc([N+](=O)[O-])cc1 + [CH2]N,72.1

Proton affinity:

substituent,molecule,product,proton affinity (kcal/mol)
nitro,O=[N+]([O-])c1ccncc1,O=[N+]([O-])c1cc[nH+]cc1,208.9
cyano,N#Cc1ccncc1,N#Cc1cc[nH+]cc1,210.2
acetyl,CC(=O)c1ccncc1,CC(=O)c1cc[nH+]cc1,219.4
carbamoyl,NC(=O)c1ccncc1,NC(=O)c1cc[nH+]cc1,219.6
methyl,Cc1ccncc1,Cc1cc[nH+]cc1,226.5
tert-butyl,CC(C)(C)c1ccncc1,CC(C)(C)c1cc[nH+]cc1,228.8
benzyl,c1ccc(Cc2ccncc2)cc1,c1ccc(Cc2cc[nH+]cc2)cc1,229.0
acetamido,CC(=O)Nc1ccncc1,CC(=O)Nc1cc[nH+]cc1,230.4